Bond strengths, computed (isolated molecules, 298.15 K, from a machine-learned potential, ±0.5 kcal/mol):

C=C(C)CC(CO)C1CCC1

bond: radicals formed | bond dissociation enthalpy (kcal/mol)
C-C: C=[C]CC(CO)C1CCC1 + methyl radical, [CH3] | 99.8
C-C: C=[C]C + [CH2]C(CO)C1CCC1 | 99.3
C-C: [CH2]C(=C)C + OC[CH]C1CCC1 | 76.3
C-C: C=C(C)C[CH]C1CCC1 + [CH2]O | 85.8
C-O: [CH2]C(CC(=C)C)C1CCC1 + hydroxyl radical, [OH] | 95.0
C-C: C=C(C)C[CH]CO + [CH]1CCC1 | 90.8
C-H: [CH]=C(C)CC(CO)C1CCC1 + hydrogen atom, [H] | 112.1
C-H: [CH2]C(=C)CC(CO)C1CCC1 + hydrogen atom, [H] | 89.5
C-H: C=C(C)[CH]C(CO)C1CCC1 + hydrogen atom, [H] | 89.5
C-H: C=C(C)C[C](CO)C1CCC1 + hydrogen atom, [H] | 98.6
C-H: C=C(C)CC([CH]O)C1CCC1 + hydrogen atom, [H] | 95.0
O-H: C=C(C)CC(C[O])C1CCC1 + hydrogen atom, [H] | 105.5
C-H: C=C(C)CC(CO)[C]1CCC1 + hydrogen atom, [H] | 98.7
C-H: C=C(C)CC(CO)C1[CH]CC1 + hydrogen atom, [H] | 100.4
C-H: C=C(C)CC(CO)C1C[CH]C1 + hydrogen atom, [H] | 100.1

OCC1=CC(c2ccc(Cl)cc2)C1

C-O: hydroxyl radical, [OH] + [CH2]C1=CC(c2ccc(Cl)cc2)C1 | 78.4
C-C: [CH2]O + Clc1ccc(C2C=[C]C2)cc1 | 100.1
C-C: OCC1=C[CH]C1 + Clc1cc[c]cc1 | 95.5
C-Cl: OCC1=CC(c2cc[c]cc2)C1 + chlorine atom, [Cl] | 97.0
O-H: [O]CC1=CC(c2ccc(Cl)cc2)C1 + hydrogen atom, [H] | 105.8
C-H: O[CH]C1=CC(c2ccc(Cl)cc2)C1 + hydrogen atom, [H] | 81.0
C-H: OCC1=[C]C(c2ccc(Cl)cc2)C1 + hydrogen atom, [H] | 111.8
C-H: OCC1=C[C](c2ccc(Cl)cc2)C1 + hydrogen atom, [H] | 81.1
C-H: OCC1=CC(c2[c]cc(Cl)cc2)C1 + hydrogen atom, [H] | 113.0
C-H: OCC1=CC(c2c[c]c(Cl)cc2)C1 + hydrogen atom, [H] | 114.4
C-H: OCC1=CC(c2ccc(Cl)cc2)[CH]1 + hydrogen atom, [H] | 91.8

CB(C)CO

C-B: methyl radical, [CH3] + C[B]CO | 104.4
C-B: C[B]C + [CH2]O | 97.0
C-O: [CH2]B(C)C + hydroxyl radical, [OH] | 85.5
C-H: [CH2]B(C)CO + hydrogen atom, [H] | 96.1
C-H: CB(C)[CH]O + hydrogen atom, [H] | 79.4
O-H: CB(C)C[O] + hydrogen atom, [H] | 99.9